## Tautomers, computed (gas phase, 298.15 K, from a machine-learned potential, ±0.3 kcal/mol)

tautomer A: tautomer B, ΔH (A to B) (kcal/mol), ΔG (A to B) (kcal/mol)
CN(C)CC(O)=S: CN(C)CC(=O)S, -4.4, -4.8
CN(C)C=C(O)S: CN(C)CC(=O)S, -14.8, -14.1
COCC(O)=S: COCC(=O)S, -5.4, -5.4
COC=C(O)S: COCC(=O)S, -15.0, -14.4